# Enthalpies of isomers (computed, isolated molecules, 298.15 K)

## C10H16N4 (±0.6 kcal/mol)

isomer	relative enthalpy (kcal/mol)
c1cc(NC[C@@H]2CCCNC2)ncn1	0.0
Cc1[nH]cc(N(N)C(C)(C)C)c1C#N	26.5
C=Cn1nccc1C[C@@]1(N)CCNC1	29.2

## C9H8N2O (±0.2 kcal/mol)

isomer	relative enthalpy (kcal/mol)
CO/N=C/c1cccc(C#N)c1	0.0
CO/N=C\c1cccc(C#N)c1	2.0

## C15H30N4O3S2 (±0.3 kcal/mol)

isomer	relative enthalpy (kcal/mol)
CCN(O)[C@@H](C[C@@H]1CCCS[C@@H]1O)[C@@H]1S[C@](N)(C(N)=O)C[C@H]1NC	0.0
CCN(O)[C@@H](C[C@@H]1CCCS[C@H]1O)[C@@H]1S[C@](N)(C(N)=O)C[C@@H]1NC	6.5
CCN(O)[C@@H](C[C@@H]1CCCS[C@@H]1O)[C@@H]1S[C@](N)(C(N)=O)C[C@@H]1NC	6.8
CCN(O)[C@@H](C[C@@H]1CCCS[C@H]1O)[C@@H]1S[C@](N)(C(N)=O)C[C@H]1NC	8.1

## C6H7NO2 (±0.19 kcal/mol)

isomer	relative enthalpy (kcal/mol)
C=C[C@@H](O)O/C=C\C#N	0.0
C=C[C@@H](O)O/C=C/C#N	0.1

## C3H8N2O3S (±0.19 kcal/mol)

isomer	relative enthalpy (kcal/mol)
C[S@@](=O)N[C@H](N)C(=O)O	0.0
C[S@@](=O)N[C@@H](N)C(=O)O	0.1

## C10H11F3O (±0.2 kcal/mol)

isomer	relative enthalpy (kcal/mol)
C=C/C=C(\C(=O)C1CCC1)C(F)(F)F	0.0
C=C/C=C(/C(=O)C1CCC1)C(F)(F)F	1.3

## C13H20N4O2 (±0.3 kcal/mol)

isomer	relative enthalpy (kcal/mol)
O=[N+]([O-])c1c[nH]nc1C[C@@]12CCCC[C@H]1CCNC2	0.0
O=[N+]([O-])c1c[nH]nc1C[C@@]12CCCC[C@@H]1CCNC2	1.3

## C7H14N2OS2 (±0.2 kcal/mol)

isomer	relative enthalpy (kcal/mol)
CC(=O)N[C@@H]1CCCSS[C@@H]1N	0.0
CC(=O)N[C@@H]1CCCSS[C@H]1N	1.6